Computed conformers (gas phase, atoms numbered as in the SMILES, hydrogens last, ±0.1 kcal/mol)

C#C[C@]12[C@H](CN)C[C@H]1CC[C@@H]2C(=O)c1ccc(NN)nc1

conformer: shape | energy above the lowest (kcal/mol)
1: C3-C4-C5-N6 67°; C4-C5-N6-H26 162°; C10-C11-C12-O13 -23°; C11-C12-C14-C15 1°; C16-C17-N18-N19 -167° | 0.00
2: C3-C4-C5-N6 70°; C4-C5-N6-H26 -165°; C10-C11-C12-O13 -24°; C11-C12-C14-C15 10°; C16-C17-N18-N19 -166° | 0.77
3: C3-C4-C5-N6 -178°; C4-C5-N6-H26 180°; C10-C11-C12-O13 -79°; C11-C12-C14-C15 175°; C16-C17-N18-N19 -167° | 2.22
4: C3-C4-C5-N6 -66°; C4-C5-N6-H26 -166°; C10-C11-C12-O13 -79°; C11-C12-C14-C15 176°; C16-C17-N18-N19 167° | 2.22
5: C3-C4-C5-N6 74°; C4-C5-N6-H26 -162°; C10-C11-C12-O13 -77°; C11-C12-C14-C15 176°; C16-C17-N18-N19 168° | 2.63

C#C[C@]12[C@@H](CN)C[C@H]1CC[C@H]2C(=O)c1ccc(NN)nc1

1: C3-C4-C5-N6 -70°; C4-C5-N6-H26 61°; C10-C11-C12-O13 20°; C11-C12-C14-C15 -169°; C16-C17-N18-N19 168° | 0.00
2: C3-C4-C5-N6 -70°; C4-C5-N6-H26 65°; C10-C11-C12-O13 21°; C11-C12-C14-C15 9°; C16-C17-N18-N19 -168° | 0.99
3: C3-C4-C5-N6 80°; C4-C5-N6-H26 -90°; C10-C11-C12-O13 15°; C11-C12-C14-C15 21°; C16-C17-N18-N19 -167°; hydrogen bond N6-H···O13 2.00 Å | 1.20
4: C3-C4-C5-N6 -178°; C4-C5-N6-H26 -63°; C10-C11-C12-O13 14°; C11-C12-C14-C15 -163°; C16-C17-N18-N19 -21° | 1.48
5: C3-C4-C5-N6 -178°; C4-C5-N6-H26 -63°; C10-C11-C12-O13 14°; C11-C12-C14-C15 -164°; C16-C17-N18-N19 -20° | 1.50